**Electron affinities of radicals (calculated, gas phase, 298.15 K, machine-learned potential, ±0.5 kcal/mol)**

{"radical": "[NH]Cc1cc(N)cs1", "anion": "[NH-]Cc1cc(N)cs1", "electron_affinity_kcal_per_mol": 25.3}
{"radical": "[NH]C1CCN(S)C1", "anion": "[NH-]C1CCN(S)C1", "electron_affinity_kcal_per_mol": 26.7}
{"radical": "NC1CCN([S])C1", "anion": "NC1CCN([S-])C1", "electron_affinity_kcal_per_mol": 31.6}
{"radical": "C[C](O)S(C)(=O)=O", "anion": "C[C-](O)S(C)(=O)=O", "electron_affinity_kcal_per_mol": 32.9}
{"radical": "[NH]c1csc(CN)c1", "anion": "[NH-]c1csc(CN)c1", "electron_affinity_kcal_per_mol": 33.8}
{"radical": "C[C](C=O)CCC(C)(C)C", "anion": "C[C-](C=O)CCC(C)(C)C", "electron_affinity_kcal_per_mol": 38.6}
{"radical": "[CH2]C(=O)NCNC(=O)NCC", "anion": "[CH2-]C(=O)NCNC(=O)NCC", "electron_affinity_kcal_per_mol": 42.8}
{"radical": "[CH2]S(=O)(=O)C(C)O", "anion": "[CH2-]S(=O)(=O)C(C)O", "electron_affinity_kcal_per_mol": 57.1}
{"radical": "[CH2]C(=O)c1cccc(C#N)c1C(C)(C)C", "anion": "[CH2-]C(=O)c1cccc(C#N)c1C(C)(C)C", "electron_affinity_kcal_per_mol": 58.1}
{"radical": "CC[N]C(=O)NCNC(C)=O", "anion": "CC[N-]C(=O)NCNC(C)=O", "electron_affinity_kcal_per_mol": 63.5}
{"radical": "CS(=O)(=O)[CH]NS(=O)(=O)CS(C)(=O)=O", "anion": "CS(=O)(=O)[CH-]NS(=O)(=O)CS(C)(=O)=O", "electron_affinity_kcal_per_mol": 66.1}
{"radical": "CCNC(=O)[N]CNC(C)=O", "anion": "CCNC(=O)[N-]CNC(C)=O", "electron_affinity_kcal_per_mol": 67.2}
{"radical": "[CH2]S(=O)(=O)CS(=O)(=O)NCS(C)(=O)=O", "anion": "[CH2-]S(=O)(=O)CS(=O)(=O)NCS(C)(=O)=O", "electron_affinity_kcal_per_mol": 72.1}
{"radical": "[CH2]S(=O)(=O)CNS(=O)(=O)CS(C)(=O)=O", "anion": "[CH2-]S(=O)(=O)CNS(=O)(=O)CS(C)(=O)=O", "electron_affinity_kcal_per_mol": 73.6}
{"radical": "CCNC(=O)NC[N]C(C)=O", "anion": "CCNC(=O)NC[N-]C(C)=O", "electron_affinity_kcal_per_mol": 74.0}
{"radical": "CCC(C)(C)c1nccn1C([O])C(OC)c1cc(C)c(F)nn1", "anion": "CCC(C)(C)c1nccn1C([O-])C(OC)c1cc(C)c(F)nn1", "electron_affinity_kcal_per_mol": 74.8}
{"radical": "CC([O])S(C)(=O)=O", "anion": "CC([O-])S(C)(=O)=O", "electron_affinity_kcal_per_mol": 75.5}
{"radical": "CS(=O)(=O)[CH]S(=O)(=O)NCS(C)(=O)=O", "anion": "CS(=O)(=O)[CH-]S(=O)(=O)NCS(C)(=O)=O", "electron_affinity_kcal_per_mol": 91.8}
{"radical": "[O]C(=O)c1ccncc1C=O", "anion": "O=Cc1cnccc1C(=O)[O-]", "electron_affinity_kcal_per_mol": 99.1}
{"radical": "CS(=O)(=O)C[N]S(=O)(=O)CS(C)(=O)=O", "anion": "CS(=O)(=O)C[N-]S(=O)(=O)CS(C)(=O)=O", "electron_affinity_kcal_per_mol": 101.1}
{"radical": "N#CN(C([O])=O)C1CO1", "anion": "N#CN(C(=O)[O-])C1CO1", "electron_affinity_kcal_per_mol": 107.8}